**Calculated geometry and vibrations (gas phase, Å, at the energy minimum)**

CS(=O)(=O)[C@@H]1CCN[C@H]1C(=O)c1ccncn1, C10H13N3O3S:

Harmonic vibrations (cm^-1): 28, 34, 53, 68, 107, 127, 146, 177, 198, 213, 233, 271, 295, 318, 344, 369, 402, 455, 477, 516, 520, 575, 625, 664, 687, 707, 738, 784, 791, 847, 876, 913, 932, 950, 963, 979, 983, 986, 1009, 1024, 1026, 1054, 1085, 1089, 1125, 1151, 1178, 1180, 1204, 1208, 1213, 1266, 1282, 1298, 1314, 1323, 1342, 1354, 1368, 1383, 1401, 1424, 1439, 1457, 1464, 1498, 1501, 1525, 1602, 1624, 1759, 2981, 3007, 3062, 3084, 3109, 3112, 3139, 3167, 3176, 3187, 3197, 3229, 3545
Zero-point energy: 148.0 kcal/mol
Entropy at 298.15 K (vibrations below 60 cm^-1 counted as 60): 526.1 J/(mol K)
Rotational constants (GHz): 0.954, 0.244, 0.225

30
CS(=O)(=O)[C@@H]1CCN[C@H]1C(=O)c1ccncn1
C 2.6682 -1.5105 1.0582
S 1.2145 -1.9253 1.9723
O 0.5825 -3.0462 1.3323
O 1.5721 -2.0102 3.3585
C 0.1679 -0.4994 1.7721
C -1.1609 -0.7266 2.5222
C -2.1675 -0.9372 1.4008
N -1.6756 -0.0289 0.3636
C -0.2282 -0.2586 0.3087
C 0.4648 0.9484 -0.2952
O 1.3574 1.5490 0.2618
C 0.0195 1.3827 -1.6658
C 0.4514 2.5950 -2.1839
C 0.0185 2.9092 -3.4632
N -0.7617 2.0922 -4.1744
C -1.1087 0.9522 -3.5797
N -0.7655 0.5505 -2.3559
H 3.0730 -0.5771 1.4389
H 2.4258 -1.4342 0.0018
H 3.3634 -2.3300 1.2253
H 0.7356 0.3375 2.1734
H -1.1091 -1.5632 3.2153
H -1.4026 0.1717 3.0851
H -3.1814 -0.6686 1.6887
H -2.1499 -1.9842 1.0794
H -2.0831 -0.2155 -0.5430
H 0.0232 -1.1362 -0.3030
H 1.0910 3.2441 -1.6067
H 0.3029 3.8381 -3.9391
H -1.7375 0.2812 -4.1487

CC(C)CSSCCCO, C7H16OS2:

Harmonic vibrations (cm^-1): 30, 40, 56, 76, 91, 156, 181, 212, 227, 241, 255, 279, 296, 343, 388, 411, 427, 513, 522, 652, 730, 787, 817, 873, 886, 934, 937, 970, 977, 1060, 1069, 1096, 1098, 1143, 1162, 1202, 1230, 1246, 1271, 1277, 1304, 1333, 1362, 1376, 1393, 1405, 1420, 1452, 1455, 1465, 1477, 1495, 1498, 1509, 1517, 1526, 3020, 3024, 3027, 3028, 3038, 3038, 3062, 3065, 3089, 3095, 3099, 3105, 3113, 3117, 3122, 3862
Zero-point energy: 141.6 kcal/mol
Entropy at 298.15 K (vibrations below 60 cm^-1 counted as 60): 488.9 J/(mol K)
Rotational constants (GHz): 1.796, 0.458, 0.426

26
CC(C)CSSCCCO
C -1.3581 3.2900 0.7531
C -0.8001 1.9706 0.2294
C 0.4189 2.2107 -0.6492
C -1.9027 1.2235 -0.5096
S -1.4718 -0.4247 -1.1404
S -1.1664 -1.5077 0.5542
C 0.6258 -1.3816 0.8430
C 1.4839 -1.9453 -0.2777
C 1.2953 -3.4299 -0.4901
O 1.6315 -4.0873 0.7275
H -2.2155 3.1272 1.4059
H -1.6794 3.9246 -0.0752
H -0.6009 3.8349 1.3160
H -0.5103 1.3596 1.0888
H 0.8312 1.2764 -1.0280
H 1.1987 2.7305 -0.0929
H 0.1504 2.8308 -1.5072
H -2.2007 1.7758 -1.4064
H -2.7825 1.1133 0.1236
H 0.7764 -1.9536 1.7594
H 0.8800 -0.3424 1.0401
H 1.2605 -1.4218 -1.2093
H 2.5319 -1.7538 -0.0365
H 1.9453 -3.7676 -1.3013
H 0.2590 -3.6388 -0.7650
H 1.3999 -5.0132 0.6478

O=C1OC[C@@H](C2CC2)[C@@H]1CCO, C9H14O3:

Harmonic vibrations (cm^-1): 54, 68, 86, 130, 152, 175, 198, 239, 277, 315, 389, 426, 498, 553, 565, 679, 728, 759, 771, 798, 833, 838, 892, 914, 932, 957, 1001, 1011, 1050, 1057, 1063, 1079, 1087, 1111, 1121, 1140, 1186, 1198, 1201, 1226, 1230, 1238, 1263, 1282, 1300, 1324, 1358, 1375, 1404, 1418, 1435, 1445, 1475, 1487, 1516, 1520, 1529, 1819, 3025, 3035, 3056, 3068, 3079, 3101, 3107, 3137, 3142, 3144, 3148, 3230, 3242, 3760
Zero-point energy: 140.7 kcal/mol
Entropy at 298.15 K (vibrations below 60 cm^-1 counted as 60): 445.1 J/(mol K)
Rotational constants (GHz): 1.532, 0.620, 0.536

26
O=C1OC[C@@H](C2CC2)[C@@H]1CCO
O 2.0105 0.6434 -1.9444
C 1.1827 0.0004 -1.3554
O 1.0794 -1.3369 -1.4958
C -0.0270 -1.8292 -0.7143
C -0.2864 -0.7591 0.3485
C 0.5457 -0.9908 1.5820
C 0.1344 -0.3412 2.8688
C -0.0078 -1.8313 2.6951
C 0.1261 0.5110 -0.3970
C -1.0273 1.1832 -1.1545
C -0.5615 2.1995 -2.1928
O 0.4103 3.0887 -1.6789
H 0.2709 -2.7855 -0.2941
H -0.8761 -1.9721 -1.3824
H -1.3421 -0.7361 0.6260
H 1.6117 -1.0708 1.4034
H -0.7693 0.2511 2.8570
H 0.9054 0.0201 3.5310
H -1.0064 -2.2251 2.5711
H 0.6678 -2.4711 3.2408
H 0.5886 1.2438 0.2612
H -1.6412 0.4277 -1.6539
H -1.6581 1.6751 -0.4126
H -1.4098 2.8027 -2.5127
H -0.1728 1.6815 -3.0727
H 1.2523 2.6208 -1.7235

O=C1OC[C@@H](C2CC2)[C@H]1CCO, C9H14O3:

Harmonic vibrations (cm^-1): 54, 77, 103, 129, 156, 178, 206, 234, 276, 319, 399, 410, 510, 551, 563, 654, 687, 735, 772, 792, 839, 865, 895, 910, 938, 950, 995, 1024, 1052, 1056, 1076, 1080, 1097, 1106, 1140, 1150, 1190, 1204, 1211, 1222, 1230, 1239, 1267, 1300, 1316, 1342, 1352, 1376, 1401, 1419, 1434, 1454, 1475, 1489, 1516, 1520, 1529, 1820, 3028, 3030, 3038, 3055, 3085, 3103, 3114, 3139, 3144, 3149, 3165, 3231, 3244, 3766
Zero-point energy: 140.9 kcal/mol
Entropy at 298.15 K (vibrations below 60 cm^-1 counted as 60): 442.5 J/(mol K)
Rotational constants (GHz): 1.463, 0.658, 0.508

26
O=C1OC[C@@H](C2CC2)[C@H]1CCO
O 2.4257 -1.0981 -1.8031
C 1.8709 -0.5066 -0.9159
O 2.5112 0.4016 -0.1496
C 1.5930 0.9714 0.8015
C 0.4494 -0.0332 0.9183
C -0.8227 0.5650 1.4406
C -1.8445 -0.3275 2.0833
C -1.0405 0.6220 2.9276
C 0.4184 -0.6192 -0.4976
C -0.4867 0.1333 -1.4821
C -0.2246 -0.2393 -2.9394
O -0.1361 -1.6368 -3.1352
H 2.1346 1.1314 1.7288
H 1.2473 1.9319 0.4155
H 0.7652 -0.8246 1.6043
H -1.2114 1.4007 0.8741
H -2.8871 -0.1025 1.9227
H -1.6112 -1.3798 2.1534
H -1.5412 1.4854 3.3372
H -0.2717 0.1999 3.5583
H 0.1399 -1.6702 -0.5123
H -0.3595 1.2142 -1.3740
H -1.5186 -0.1000 -1.2185
H 0.6868 0.2500 -3.2906
H -1.0491 0.1171 -3.5548
H 0.7627 -1.8862 -2.8925

C(=C/[C@@]12CCS[C@@H]1CC2)/[C@H]1CCCOC1, C13H20OS:

Harmonic vibrations (cm^-1): 36, 45, 52, 69, 135, 136, 204, 241, 252, 298, 329, 345, 379, 414, 432, 456, 475, 516, 543, 574, 588, 684, 698, 715, 747, 762, 835, 842, 867, 870, 894, 934, 937, 950, 972, 980, 982, 996, 998, 1010, 1045, 1054, 1068, 1101, 1124, 1131, 1148, 1154, 1171, 1195, 1202, 1215, 1221, 1241, 1250, 1255, 1270, 1278, 1287, 1302, 1311, 1317, 1332, 1345, 1352, 1380, 1388, 1400, 1420, 1440, 1478, 1478, 1483, 1487, 1492, 1498, 1503, 1511, 1694, 2959, 2973, 3011, 3038, 3041, 3055, 3057, 3062, 3070, 3074, 3089, 3094, 3096, 3108, 3109, 3114, 3120, 3125, 3132, 3144
Zero-point energy: 194.0 kcal/mol
Entropy at 298.15 K (vibrations below 60 cm^-1 counted as 60): 494.6 J/(mol K)
Rotational constants (GHz): 0.949, 0.342, 0.320

35
C(=C/[C@@]12CCS[C@@H]1CC2)/[C@H]1CCCOC1
C -0.9728 -1.2051 0.6612
C -1.8625 -0.2902 0.2616
C -1.5665 1.0216 -0.4070
C -0.9956 2.0628 0.5602
C -0.2932 3.1283 -0.2708
S 0.6592 2.1985 -1.5038
C -0.6660 0.9891 -1.6992
C -1.8757 1.4235 -2.5567
C -2.7354 1.5568 -1.2808
C 0.5151 -1.1337 0.5185
C 1.2080 -1.2194 1.8818
C 2.7190 -1.2975 1.6981
C 3.0677 -2.4300 0.7495
O 2.4206 -2.2747 -0.5011
C 1.0150 -2.2809 -0.3593
H -1.3525 -2.0983 1.1501
H -2.9123 -0.4876 0.4550
H -1.7892 2.4888 1.1782
H -0.2709 1.5837 1.2196
H -1.0044 3.7890 -0.7673
H 0.3943 3.7364 0.3126
H -0.2252 0.0302 -1.9588
H -1.7193 2.3405 -3.1200
H -2.2172 0.6446 -3.2357
H -3.0245 2.5795 -1.0405
H -3.6248 0.9299 -1.2583
H 0.8124 -0.1974 0.0421
H 0.8546 -2.1153 2.4036
H 0.9309 -0.3621 2.4973
H 3.2200 -1.4541 2.6551
H 3.0886 -0.3605 1.2768
H 2.7761 -3.3921 1.1930
H 4.1340 -2.4595 0.5366
H 0.6042 -2.2062 -1.3652
H 0.6882 -3.2381 0.0739

C(=C\[C@@]12CCS[C@@H]1CC2)/[C@@H]1CCCOC1, C13H20OS:

Harmonic vibrations (cm^-1): 17, 34, 61, 69, 94, 143, 210, 232, 242, 278, 330, 341, 378, 388, 424, 434, 487, 511, 523, 568, 659, 693, 698, 707, 765, 828, 843, 852, 870, 880, 884, 905, 926, 942, 967, 976, 981, 1003, 1005, 1022, 1038, 1054, 1064, 1095, 1099, 1108, 1143, 1150, 1179, 1202, 1204, 1218, 1234, 1241, 1250, 1258, 1265, 1273, 1296, 1297, 1310, 1322, 1330, 1338, 1360, 1365, 1381, 1394, 1402, 1420, 1475, 1478, 1485, 1486, 1494, 1500, 1501, 1513, 1712, 2974, 2977, 3019, 3040, 3040, 3043, 3051, 3064, 3070, 3082, 3091, 3092, 3102, 3103, 3104, 3109, 3120, 3125, 3136, 3165
Zero-point energy: 193.9 kcal/mol
Entropy at 298.15 K (vibrations below 60 cm^-1 counted as 60): 499.9 J/(mol K)
Rotational constants (GHz): 1.381, 0.227, 0.220

35
C(=C\[C@@]12CCS[C@@H]1CC2)/[C@@H]1CCCOC1
C 0.1440 0.1978 -0.6432
C 0.3925 0.7292 0.5548
C 0.4816 0.0061 1.8578
C 1.8931 0.0907 2.4475
C 1.7771 -0.0197 3.9626
S 0.3923 1.0674 4.3940
C -0.5316 0.5112 2.9510
C -1.1523 -0.9028 3.0240
C -0.1582 -1.4036 1.9518
C 0.0876 0.9981 -1.9108
C -1.3357 1.0795 -2.4835
C -1.7747 -0.2670 -3.0504
C -0.7270 -0.7809 -4.0221
O 0.5461 -0.8750 -3.4059
C 1.0017 0.3952 -2.9777
H -0.0169 -0.8698 -0.7397
H 0.5730 1.8011 0.6237
H 2.5285 -0.6913 2.0273
H 2.3313 1.0584 2.1976
H 1.5606 -1.0416 4.2768
H 2.6676 0.3221 4.4853
H -1.2065 1.3037 2.6360
H -1.0515 -1.3710 4.0010
H -2.1971 -0.9390 2.7226
H 0.5318 -2.1736 2.2958
H -0.6271 -1.7453 1.0333
H 0.4410 2.0105 -1.6966
H -2.0277 1.4265 -1.7160
H -1.3426 1.8206 -3.2886
H -2.7342 -0.1736 -3.5617
H -1.9021 -0.9952 -2.2476
H -0.6612 -0.1084 -4.8884
H -0.9657 -1.7796 -4.3809
H 2.0077 0.2448 -2.5905
H 1.0546 1.0743 -3.8394